Calculated positions (Å), a relaxed molecule. Atoms in no particular order

atom,x (Å),y (Å),z (Å)
O1,-2.899,1.847,0.270
H2,-2.655,-0.575,0.804
H3,-1.224,1.239,-2.185
H4,-1.759,-0.876,-0.705
H5,-0.018,1.525,-0.945
C6,-2.004,1.189,-0.206
H7,1.306,-2.324,-0.005
C8,-1.804,-0.267,0.202
H9,3.281,-0.049,-0.586
C10,1.721,-1.322,0.038
C11,0.113,-0.791,2.011
C12,-1.047,1.738,-1.230
H13,0.134,-1.172,3.015
H14,-1.202,2.807,-1.345
C15,-0.540,-0.445,0.950
H16,1.422,0.646,0.890
C17,2.847,-1.040,-0.620
C18,0.964,-0.341,0.845
H19,3.364,-1.789,-1.199

Bonds of each atom but hydrogen, with their lengths:
O1: C6 1.209
C6: O1 1.209, C8 1.525, C12 1.505
C8: H2 1.087, H4 1.093, C6 1.525, C15 1.479
C10: H7 1.085, C17 1.334, C18 1.479
C11: H13 1.074, C15 1.293, C18 1.512
C12: H3 1.092, H5 1.089, C6 1.505, H14 1.086
C15: C8 1.479, C11 1.293, C18 1.511
C17: H9 1.082, C10 1.334, H19 1.079
C18: C10 1.479, C11 1.512, C15 1.511, H16 1.089

Double bonds: O1=C6, C10=C17, C11=C15

SMILES: C=C[C@@H]1C=C1CC(C)=O

Atoms in the order of the SMILES: C17, C10, C18, C11, C15, C8, C6, C12, O1